# Reaction enthalpies from bond strengths, calculated (isolated molecules, 298.15 K, bond dissociation enthalpies in kJ/mol, machine-learned potential, ±2 kJ/mol)

C=CCCCC(=O)OO + O -> O=C(CCO)OO + C=CC; broken C-C in C=CCCCC(=O)OO 317.8, O-H in O 496.4; formed C-O in O=C(CCO)OO 401.4, C-H in C=CC 365.6; ΔH 814.2 - 767.0 = 47.2 kJ/mol

COC=CCCl + OO -> OC=CCCl + COO; broken C-O in COC=CCCl 425.6, O-O in OO 209.5; formed C-O in OC=CCCl 461.7, O-O in COO 184.3; ΔH 635.1 - 646.0 = -10.9 kJ/mol

C=C(C)Cc1cccc(CF)c1 + F -> FCc1cccc(CF)c1 + C=CC; broken C-C in C=C(C)Cc1cccc(CF)c1 362.9, F-H in F 570.3; formed C-F in FCc1cccc(CF)c1 414.1, C-H in C=CC 450.4; ΔH 933.2 - 864.5 = 68.7 kJ/mol